Electron affinities of radicals (computed, isolated molecules, 298.15 K, ±0.5 kcal/mol)

radical	anion	electron affinity (kcal/mol)
Cn1cnc(C([NH])=O)n1	Cn1cnc(C([NH-])=O)n1	64.7
COC1C[C](C#N)CN1	COC1C[C-](C#N)CN1	30.9
COC1CC(C#N)C[N]1	COC1CC(C#N)C[N-]1	42.5
[NH]c1nc(CO)ns1	[NH-]c1nc(CO)ns1	68.4
Nc1nc(C[O])ns1	Nc1nc(C[O-])ns1	48.1